# Computed deprotonation enthalpies (isolated molecules, 298.15 K, ±0.5 kcal/mol)

## N#CCC=C=CCC1CC1

| ion formed | atom | deprotonation enthalpy (kcal/mol) |
| --- | --- | --- |
| N#C[CH-]C=C=CCC1CC1 | C | 355.4 |

## N#CCC=C=CCC=O

| ion formed | atom | deprotonation enthalpy (kcal/mol) |
| --- | --- | --- |
| N#CCC=C=C[CH-]C=O | C | 341.5 |
| N#C[CH-]C=C=CCC=O | C | 348.7 |

## N#CCC=C=CCc1ccncc1

| ion formed | atom | deprotonation enthalpy (kcal/mol) |
| --- | --- | --- |
| N#C[CH-]C=C=CCc1ccncc1 | C | 349.2 |

## N#CCCC=C=CCCO

| ion formed | atom | deprotonation enthalpy (kcal/mol) |
| --- | --- | --- |
| N#CCCC=C=CCC[O-] | O | 362.4 |
| N#C[CH-]CC=C=CCCO | C | 364.0 |

## N#CCCC=C=COC(F)(F)F

| ion formed | atom | deprotonation enthalpy (kcal/mol) |
| --- | --- | --- |
| N#C[CH-]CC=C=COC(F)(F)F | C | 363.6 |

## N#Cc1ccc(C=C=CCCO)cc1

| ion formed | atom | deprotonation enthalpy (kcal/mol) |
| --- | --- | --- |
| N#Cc1ccc(C=C=CCC[O-])cc1 | O | 358.2 |

## NC(=O)C=C=CC[SiH3]

| ion formed | atom | deprotonation enthalpy (kcal/mol) |
| --- | --- | --- |
| [NH-]C(=O)C=C=CC[SiH3] | N | 358.7 |

## NC=C=CCc1ccc(N)cc1

| ion formed | atom | deprotonation enthalpy (kcal/mol) |
| --- | --- | --- |
| [NH-]c1ccc(CC=C=CN)cc1 | N | 365.6 |
| [NH-]C=C=CCc1ccc(N)cc1 | N | 366.4 |

## NCC=C=CC1CO1

| ion formed | atom | deprotonation enthalpy (kcal/mol) |
| --- | --- | --- |
| [NH-]CC=C=CC1CO1 | N | 387.9 |

## NCCC=C=CO

| ion formed | atom | deprotonation enthalpy (kcal/mol) |
| --- | --- | --- |
| NCCC=C=C[O-] | O | 349.5 |

## Nc1ccc(C=C=CCC(F)(F)F)cc1

| ion formed | atom | deprotonation enthalpy (kcal/mol) |
| --- | --- | --- |
| [NH-]c1ccc(C=C=CCC(F)(F)F)cc1 | N | 357.1 |

## Nc1ccc(CC=C=Cc2ccc(F)cc2)cc1

| ion formed | atom | deprotonation enthalpy (kcal/mol) |
| --- | --- | --- |
| [NH-]c1ccc(CC=C=Cc2ccc(F)cc2)cc1 | N | 362.1 |